Proton affinities (computed, isolated molecules, 298.15 K, ±0.5 kcal/mol)

CC(=O)C1CCOCN1

| ion formed | atom | proton affinity (kcal/mol) |
| --- | --- | --- |
| CC(=O)C1CCOC[NH2+]1 | N | 221.3 |

OB(O)C=CC1CC1

| ion formed | atom | proton affinity (kcal/mol) |
| --- | --- | --- |
| OB([OH2+])C=CC1CC1 | O | 190.1 |